Calculated bonds broken and formed (isolated molecules, 298.15 K, bond dissociation enthalpies in kJ/mol, machine-learned potential, ±2 kJ/mol)

CC(=O)CC=CN + chloromethane, CCl -> CNC=CCC(C)=O + hydrogen chloride, Cl; broken N-H in CC(=O)CC=CN 370.8, C-Cl in chloromethane, CCl 349.7; formed N-C in CNC=CCC(C)=O 285.2, H-Cl in hydrogen chloride, Cl 431.1; ΔH 720.5 - 716.3 = 4.2 kJ/mol